Heats of reaction, computed (isolated molecules, 298.15 K, ±1.2 kcal/mol)

reaction: heat of reaction (kcal/mol)
CC(F)(F)c1ccc(S(=O)(=O)NC2CCCCCC2)c(S)c1 + ClCl ⇌ CC(F)(F)c1ccc(S(=O)(=O)NC2CCCCCC2Cl)c(S)c1 + Cl: -31.7
CC(F)(F)c1ccc(S(=O)(=O)NC2CCCCCC2)c(S)c1 + ClCl ⇌ CC(F)(F)c1ccc(S(=O)(=O)NC2CCCCCC2)c(S)c1Cl + Cl: -22.9